Computed positions (Å), relaxed molecules. Atoms in no particular order

atom x y z
H1 2.211 0.135 -0.368
C2 0.614 0.672 1.093
O3 0.095 -2.288 1.106
H4 1.355 1.282 1.603
H5 -0.023 2.384 -0.100
S6 1.374 -1.952 0.435
O7 -1.704 1.275 -1.685
O8 0.440 -0.480 -2.304
F9 -3.336 1.437 -3.081
H10 2.202 -1.047 2.489
H11 -1.643 -0.185 -0.195
C12 -1.013 0.581 -0.657
F13 -3.771 0.708 -1.100
C14 -0.463 1.521 0.401
H15 -1.230 1.871 1.086
H16 0.139 0.012 1.823
C17 1.230 -0.186 -0.019
H18 2.747 -2.713 2.176
C19 -2.860 0.720 -2.082
C20 0.241 -0.110 -1.181
H21 3.520 -1.363 1.306
F22 -2.716 -0.541 -2.484
C23 2.591 -1.731 1.738

Bonds of each atom but hydrogen, with their lengths:
C2: H4 1.087, C14 1.536, H16 1.093, C17 1.534
O3: S6 1.483
S6: O3 1.483, C17 1.829, C23 1.797
O7: C12 1.420, C19 1.342
O8: C20 1.199
F9: C19 1.319
C12: O7 1.420, H11 1.094, C14 1.518, C20 1.525
F13: C19 1.340
C14: C2 1.536, H5 1.091, C12 1.518, H15 1.086
C17: H1 1.090, C2 1.534, S6 1.829, C20 1.528
C19: O7 1.342, F9 1.319, F13 1.340, F22 1.331
C20: O8 1.199, C12 1.525, C17 1.528
F22: C19 1.331
C23: S6 1.797, H10 1.088, H18 1.087, H21 1.089

Double bonds: O3=S6, O8=C20

SMILES: C[S@@](=O)[C@@H]1CC[C@@H](OC(F)(F)F)C1=O

Atoms in the order of the SMILES: C23, S6, O3, C17, C2, C14, C12, O7, C19, F13, F22, F9, C20, O8


atom x y z
F1 -1.034 2.298 0.827
O2 1.244 -1.567 -1.302
C3 0.891 0.230 0.274
C4 -1.313 1.025 1.102
N5 -1.038 -1.269 0.425
H6 1.155 -0.075 1.287
C7 -0.623 0.079 0.105
N8 -1.328 0.824 -2.328
O9 2.954 -0.234 -0.741
H10 -0.573 -1.908 -0.208
H11 -2.037 -1.370 0.302
H12 1.193 1.267 0.144
F13 -0.920 0.781 2.346
C14 -1.018 0.517 -1.257
C15 1.676 -0.630 -0.681
F16 -2.636 0.873 1.049
H17 3.405 -0.842 -1.342

Bonds of each atom but hydrogen, with their lengths:
F1: C4 1.332
O2: C15 1.204
C3: H6 1.090, C7 1.531, H12 1.088, C15 1.506
C4: F1 1.332, C7 1.538, F13 1.327, F16 1.333
N5: C7 1.446, H10 1.013, H11 1.012
C7: C3 1.531, C4 1.538, N5 1.446, C14 1.484
N8: C14 1.156
O9: C15 1.339, H17 0.967
F13: C4 1.327
C14: C7 1.484, N8 1.156
C15: O2 1.204, C3 1.506, O9 1.339
F16: C4 1.333

Double bond: O2=C15
Triple bond: N8#C14

SMILES: N#C[C@@](N)(CC(=O)O)C(F)(F)F

Atoms in the order of the SMILES: N8, C14, C7, N5, C3, C15, O2, O9, C4, F16, F13, F1


atom x y z
O1 -1.891 -0.205 2.258
C2 1.939 0.287 -0.395
Br3 -0.886 -1.701 -2.222
C4 -1.429 -0.033 -1.530
H5 2.150 -0.775 -0.543
C6 -0.127 -0.203 0.625
H7 2.864 0.817 -0.195
H8 -2.092 0.494 -2.198
H9 -1.442 1.421 -0.071
C10 -1.052 0.450 -0.351
C11 -0.710 -0.217 2.026
H12 1.478 0.686 -1.300
O13 1.107 0.477 0.736
H14 0.048 -0.252 2.826
H15 0.045 -1.248 0.334

Bonds of each atom but hydrogen, with their lengths:
O1: C11 1.204
C2: H5 1.093, H7 1.085, H12 1.091, O13 1.417
Br3: C4 1.886
C4: Br3 1.886, H8 1.079, C10 1.329
C6: C10 1.495, C11 1.518, O13 1.413, H15 1.098
C10: C4 1.329, C6 1.495, H9 1.083
C11: O1 1.204, C6 1.518, H14 1.103
O13: C2 1.417, C6 1.413

Double bonds: O1=C11, C4=C10

SMILES: CO[C@@H](C=O)/C=C\Br

Atoms in the order of the SMILES: C2, O13, C6, C11, O1, C10, C4, Br3